# Bond lengths and angles, calculated (isolated molecules, atoms numbered as in the SMILES, hydrogens last)

## CC(=O)NCCCCCF

| bond | length (Å) |
| --- | --- |
| C1-C2 | 1.509 |
| C2=O3 | 1.220 |
| C2-N4 | 1.358 |
| N4-C5 | 1.451 |
| C5-C6 | 1.525 |
| C6-C7 | 1.525 |
| C7-C8 | 1.524 |
| C8-C9 | 1.507 |
| C9-F10 | 1.390 |

| angle | value (degrees) |
| --- | --- |
| C1-C2-O3 | 121.8 |
| C1-C2-N4 | 115.6 |
| O3-C2-N4 | 122.6 |
| C2-N4-C5 | 122.6 |
| N4-C5-C6 | 113.2 |
| C5-C6-C7 | 113.9 |
| C6-C7-C8 | 113.2 |
| C7-C8-C9 | 110.7 |
| C8-C9-F10 | 110.3 |

## CC(=O)CC(=C=O)Cc1ccc(N)cc1

| bond | length (Å) |
| --- | --- |
| C1-C2 | 1.504 |
| C2=O3 | 1.211 |
| C2-C4 | 1.526 |
| C4-C5 | 1.507 |
| C5=C6 | 1.314 |
| C6=O7 | 1.167 |
| C5-C8 | 1.518 |
| C8-C9 | 1.507 |
| C9:C10 | 1.392 |
| C10:C11 | 1.389 |
| C11:C12 | 1.395 |
| C12-N13 | 1.396 |
| C12:C14 | 1.398 |
| C14:C15 | 1.387 |
| C15:C9 | 1.395 |

| angle | value (degrees) |
| --- | --- |
| C1-C2-O3 | 122.3 |
| C1-C2-C4 | 117.7 |
| O3-C2-C4 | 120.0 |
| C2-C4-C5 | 116.2 |
| C4-C5-C6 | 120.0 |
| C4-C5-C8 | 120.7 |
| C6-C5-C8 | 119.4 |
| C5-C6-O7 | 179.7 |
| C5-C8-C9 | 112.6 |
| C8-C9-C10 | 121.3 |
| C8-C9-C15 | 120.6 |
| C10-C9-C15 | 118.0 |
| C9-C10-C11 | 121.2 |
| C10-C11-C12 | 120.5 |